**Calculated conformers of CC(=O)c1cccc(S(=O)(=O)NCC(N)=O)c1 (isolated molecules, atoms numbered as in the SMILES, hydrogens last, ±0.1 kcal/mol)**

conformer: shape | ΔE (kcal/mol)
1: C1-C2-C4-C5 -19°; C7-C8-S9-O10 18°; C8-S9-N12-C13 -61°; S9-N12-C13-C14 95°; N12-C13-C14-N15 -156° | 0.00
2: C1-C2-C4-C5 -176°; C7-C8-S9-O10 2°; C8-S9-N12-C13 -53°; S9-N12-C13-C14 99°; N12-C13-C14-N15 -159° | 0.27
3: C1-C2-C4-C5 179°; C7-C8-S9-O10 19°; C8-S9-N12-C13 -49°; S9-N12-C13-C14 -69°; N12-C13-C14-N15 -42° | 0.82
4: C1-C2-C4-C5 -177°; C7-C8-S9-O10 172°; C8-S9-N12-C13 -77°; S9-N12-C13-C14 -93°; N12-C13-C14-N15 38°; hydrogen bond N15-H···O10 2.04 Å | 1.95